Computed proton affinities (isolated molecules, 298.15 K, ±3 kJ/mol)

**O=C(CC(=O)OO)NCc1ccccc1**

{"ion_formed": "O=C(CC(=[OH+])NCc1ccccc1)OO", "atom": "O", "proton_affinity_kj_per_mol": 891}

**COc1cnc(C(=O)O)cn1**

{"ion_formed": "COc1c[nH+]c(C(=O)O)cn1", "atom": "N", "proton_affinity_kj_per_mol": 891}
{"ion_formed": "COc1cnc(C(=O)O)c[nH+]1", "atom": "N", "proton_affinity_kj_per_mol": 860}
{"ion_formed": "COc1cnc(C(O)=[OH+])cn1", "atom": "O", "proton_affinity_kj_per_mol": 852}
{"ion_formed": "COc1cnc(C(=O)[OH2+])cn1", "atom": "O", "proton_affinity_kj_per_mol": 767}
{"ion_formed": "C[OH+]c1cnc(C(=O)O)cn1", "atom": "O", "proton_affinity_kj_per_mol": 717}

**CC(C)(C)c1ccc2nc(CO)[nH]c2c1**

{"ion_formed": "CC(C)(C)c1ccc2[nH+]c(CO)[nH]c2c1", "atom": "N", "proton_affinity_kj_per_mol": 980}